Bond dissociation enthalpies of CC(=O)NCC(OC(C)=O)C(=O)NCN, calculated (gas phase, 298.15 K, some bonds left out, ±3 kJ/mol)

| bond | radicals formed | bond dissociation enthalpy (kJ/mol) |
| --- | --- | --- |
| N-H | CC(=O)[N]CC(OC(C)=O)C(=O)NCN + [H] (hydrogen atom) | 463 |
| N-H | CC(=O)NCC(OC(C)=O)C(=O)[N]CN + [H] (hydrogen atom) | 459 |
| N-H | CC(=O)NCC(OC(C)=O)C(=O)NC[NH] + [H] (hydrogen atom) | 425 |
| C-N | CC(=O)NCC([C]=O)OC(C)=O + [NH]CN | 420 |
| C-H | [CH2]C(=O)OC(CNC(C)=O)C(=O)NCN + [H] (hydrogen atom) | 415 |
| C-N | C[C]=O (acetyl radical) + CC(=O)OC(C[NH])C(=O)NCN | 414 |
| C-N | CC([NH])=O + [CH2]C(OC(C)=O)C(=O)NCN | 414 |
| C-H | [CH2]C(=O)NCC(OC(C)=O)C(=O)NCN + [H] (hydrogen atom) | 413 |
| C-O | CC(=O)NCC([O])C(=O)NCN + C[C]=O (acetyl radical) | 411 |
| C-C | CC(=O)NCC(O[C]=O)C(=O)NCN + [CH3] (methyl radical) | 400 |
| C-H | CC(=O)N[CH]C(OC(C)=O)C(=O)NCN + [H] (hydrogen atom) | 393 |
| C-N | CC(=O)NCC(OC(C)=O)C([NH])=O + [CH2]N | 393 |
| C-H | CC(=O)NC[C](OC(C)=O)C(=O)NCN + [H] (hydrogen atom) | 386 |
| C-C | [CH3] (methyl radical) + CC(=O)OC(CN[C]=O)C(=O)NCN | 377 |
| C-C | CC(=O)NC[CH]OC(C)=O + NCN[C]=O | 371 |
| C-O | CC(=O)NC[CH]C(=O)NCN + CC([O])=O | 359 |
| C-N | [CH2]NC(=O)C(CNC(C)=O)OC(C)=O + [NH2] (amino radical) | 340 |
| C-C | [CH2]NC(C)=O + CC(=O)O[CH]C(=O)NCN | 333 |